## Bond strengths, calculated (gas phase, 298.15 K, machine-learned potential, ±2 kJ/mol)

### COP(=O)(OC)C1CC(C#N)CO1

bond	radicals formed	bond dissociation enthalpy (kJ/mol)
C-C	COP(=O)(OC)C1C[CH]CO1 + [C]#N	496
O-P	methoxy radical, C[O] + CO[P](=O)C1CC(C#N)CO1	462
C-H	[CH2]OP(=O)(OC)C1CC(C#N)CO1 + hydrogen atom, [H]	419
C-H	COP(=O)(OC)C1[CH]C(C#N)CO1 + hydrogen atom, [H]	418
C-H	COP(=O)(OC)C1CC(C#N)[CH]O1 + hydrogen atom, [H]	401
C-H	COP(=O)(OC)[C]1CC(C#N)CO1 + hydrogen atom, [H]	388
C-H	COP(=O)(OC)C1C[C](C#N)CO1 + hydrogen atom, [H]	381
C-P	CO[P](=O)OC + N#CC1C[CH]OC1	355
C-O	methyl radical, [CH3] + COP([O])(=O)C1CC(C#N)CO1	346

### CC(C)c1cc(CO)n[nH]1

bond	radicals formed	bond dissociation enthalpy (kJ/mol)
C-H	CC(C)c1[c]c(CO)n[nH]1 + hydrogen atom, [H]	504
C-C	isopropyl radical, C[CH]C + OCc1c[c][nH]n1	455
O-H	CC(C)c1cc(C[O])n[nH]1 + hydrogen atom, [H]	443
C-C	CC(C)c1c[c]n[nH]1 + [CH2]O	440
N-H	CC(C)C1=CC(CO)=N[N]1 + hydrogen atom, [H]	434
C-H	[CH2]C(C)c1cc(CO)n[nH]1 + hydrogen atom, [H]	425
C-H	C[C](C)c1cc(CO)n[nH]1 + hydrogen atom, [H]	359
C-O	[CH2]c1cc(C(C)C)[nH]n1 + hydroxyl radical, [OH]	351
C-H	CC(C)c1cc([CH]O)n[nH]1 + hydrogen atom, [H]	349
C-C	methyl radical, [CH3] + C[CH]c1cc(CO)n[nH]1	321

### CS(=O)(=O)c1nc(O)co1

bond	radicals formed	bond dissociation enthalpy (kJ/mol)
C-H	CS(=O)(=O)c1nc(O)[c]o1 + hydrogen atom, [H]	519
C-O	CS(=O)(=O)c1n[c]co1 + hydroxyl radical, [OH]	493
C-H	[CH2]S(=O)(=O)c1nc(O)co1 + hydrogen atom, [H]	440
O-H	CS(=O)(=O)c1nc([O])co1 + hydrogen atom, [H]	352
C-S	C[S](=O)=O + Oc1co[c]n1	336
C-S	methyl radical, [CH3] + O=[S](=O)c1nc(O)co1	318

### CC(C)(C)c1nn[nH]n1

bond	radicals formed	bond dissociation enthalpy (kJ/mol)
C-C	tert-butyl radical, C[C](C)C + [c]1nn[nH]n1	467
N-H	CC(C)(C)C1=N[N]N=N1 + hydrogen atom, [H]	455
C-H	[CH2]C(C)(C)c1nn[nH]n1 + hydrogen atom, [H]	429
C-C	methyl radical, [CH3] + C[C](C)c1nn[nH]n1	325

### CC(C)(O)CS

bond	radicals formed	bond dissociation enthalpy (kJ/mol)
O-H	CC(C)([O])CS + hydrogen atom, [H]	451
C-H	[CH2]C(C)(O)CS + hydrogen atom, [H]	429
C-O	C[C](C)CS + hydroxyl radical, [OH]	401
C-H	CC(C)(O)[CH]S + hydrogen atom, [H]	401
S-H	CC(C)(O)C[S] + hydrogen atom, [H]	363
C-C	methyl radical, [CH3] + C[C](O)CS	357
C-C	C[C](C)O + [CH2]S	340
C-S	[CH2]C(C)(C)O + sulfanyl radical, [SH]	323

### C#Cc1cccnc1C(C)(C)C

bond	radicals formed	bond dissociation enthalpy (kJ/mol)
C-C	[C]#C + CC(C)(C)c1[c]cccn1	569
C-H	[C]#Cc1cccnc1C(C)(C)C + hydrogen atom, [H]	546
C-H	C#Cc1c[c]cnc1C(C)(C)C + hydrogen atom, [H]	475
C-H	C#Cc1[c]ccnc1C(C)(C)C + hydrogen atom, [H]	473
C-H	C#Cc1cc[c]nc1C(C)(C)C + hydrogen atom, [H]	447
C-H	C#Cc1cccnc1C([CH2])(C)C + hydrogen atom, [H]	424
C-C	C#Cc1[c]nccc1 + tert-butyl radical, C[C](C)C	395
C-C	C#Cc1cccnc1[C](C)C + methyl radical, [CH3]	318

### CS(=O)(=O)C1CCN(C#N)CC1

bond	radicals formed	bond dissociation enthalpy (kJ/mol)
C-N	CS(=O)(=O)C1CC[N]CC1 + [C]#N	462
C-H	[CH2]S(=O)(=O)C1CCN(C#N)CC1 + hydrogen atom, [H]	437
C-H	CS(=O)(=O)C1[CH]CN(C#N)CC1 + hydrogen atom, [H]	421
C-H	CS(=O)(=O)[C]1CCN(C#N)CC1 + hydrogen atom, [H]	408
C-H	CS(=O)(=O)C1C[CH]N(C#N)CC1 + hydrogen atom, [H]	398
C-S	methyl radical, [CH3] + N#CN1CCC([S](=O)=O)CC1	300
C-S	C[S](=O)=O + N#CN1CC[CH]CC1	295